## Conformers of Cc1ccc(/C=C/C=C\C=C\C#N)cc1 (calculated, isolated molecules, atoms numbered as in the SMILES, hydrogens last, ±0.004 eV)

conformer	shape	ΔE (eV)
1	C4-C5-C6-C7 -1°; C6-C7-C8-C9 180°; C8-C9-C10-C11 -180°	0.000
2	C4-C5-C6-C7 179°; C6-C7-C8-C9 175°; C8-C9-C10-C11 -37°	0.144
3	C4-C5-C6-C7 -171°; C6-C7-C8-C9 38°; C8-C9-C10-C11 -172°	0.144
4	C4-C5-C6-C7 -175°; C6-C7-C8-C9 -175°; C8-C9-C10-C11 37°	0.146